**Effects of one substituent, calculated (gas phase, 298.15 K, from a machine-learned potential, ±2 kJ/mol)**

**Bond dissociation enthalpy**

| substituent | molecule | product | bond dissociation enthalpy (kJ/mol) |
| --- | --- | --- | --- |
| aminomethyl | CCCC(O)(CN)OC | [CH2]OC(O)(CN)CCC + [H] | 401 |
| H | CCCC(O)OC | [CH2]OC(O)CCC + [H] | 407 |
| silyl | CCCC(O)([SiH3])OC | [CH2]OC(O)([SiH3])CCC + [H] | 407 |
| mercapto | CCCC(O)(S)OC | [CH2]OC(O)(S)CCC + [H] | 411 |
| bromo | CCCC(O)(Br)OC | [CH2]OC(O)(Br)CCC + [H] | 411 |
| cyano | CCCC(O)(C#N)OC | [CH2]OC(O)(C#N)CCC + [H] | 414 |

| substituent | molecule | product | bond dissociation enthalpy (kJ/mol) |
| --- | --- | --- | --- |
| acetamido | C=CC(NC(C)=O)OC(=O)CC#CC | C=CC(NC(C)=O)O[C]=O + [CH2]C#CC | 330 |
| hydroxymethyl | C=CC(CO)OC(=O)CC#CC | C=CC(CO)O[C]=O + [CH2]C#CC | 333 |
| H | C=CCOC(=O)CC#CC | C=CCO[C]=O + [CH2]C#CC | 334 |
| fluoro | C=CC(F)OC(=O)CC#CC | C=CC(F)O[C]=O + [CH2]C#CC | 335 |
| bromo | C=CC(Br)OC(=O)CC#CC | C=CC(Br)O[C]=O + [CH2]C#CC | 339 |
| formyl | C=CC(C=O)OC(=O)CC#CC | C=CC(C=O)O[C]=O + [CH2]C#CC | 339 |

**Proton affinity**

| substituent | molecule | product | proton affinity (kJ/mol) |
| --- | --- | --- | --- |
| cyano | CC(=O)ON1CCC(C#N)CC1=O | CC(=O)ON1CCC(C#N)CC1=[OH+] | 875 |
| nitro | CC(=O)ON1CCC([N+](=O)[O-])CC1=O | CC(=O)ON1CCC([N+](=O)[O-])CC1=[OH+] | 878 |
| trifluoromethyl | CC(=O)ON1CCC(C(F)(F)F)CC1=O | CC(=O)ON1CCC(C(F)(F)F)CC1=[OH+] | 881 |
| methylsulfonyl | CC(=O)ON1CCC(S(C)(=O)=O)CC1=O | CC(=O)ON1CCC(S(C)(=O)=O)CC1=[OH+] | 888 |
| bromo | CC(=O)ON1CCC(Br)CC1=O | CC(=O)ON1CCC(Br)CC1=[OH+] | 889 |
| chloro | CC(=O)ON1CCC(Cl)CC1=O | CC(=O)ON1CCC(Cl)CC1=[OH+] | 890 |
| fluoro | CC(=O)ON1CCC(F)CC1=O | CC(=O)ON1CCC(F)CC1=[OH+] | 892 |
| mercapto | CC(=O)ON1CCC(S)CC1=O | CC(=O)ON1CCC(S)CC1=[OH+] | 896 |
| acetyl | CC(=O)ON1CCC(C(C)=O)CC1=O | CC(=O)ON1CCC(C(C)=O)CC1=[OH+] | 902 |
| ethynyl | C#CC1CCN(OC(C)=O)C(=O)C1 | C#CC1CCN(OC(C)=O)C(=[OH+])C1 | 902 |
| acetamido | CC(=O)NC1CCN(OC(C)=O)C(=O)C1 | CC(=O)NC1CCN(OC(C)=O)C(=[OH+])C1 | 903 |
| acetoxy | CC(=O)OC1CCN(OC(C)=O)C(=O)C1 | CC(=O)OC1CCN(OC(C)=O)C(=[OH+])C1 | 903 |
| methoxycarbonyl | COC(=O)C1CCN(OC(C)=O)C(=O)C1 | COC(=O)C1CCN(OC(C)=O)C(=[OH+])C1 | 904 |
| formyl | CC(=O)ON1CCC(C=O)CC1=O | CC(=O)ON1CCC(C=O)CC1=[OH+] | 905 |
| hydroxy | CC(=O)ON1CCC(O)CC1=O | CC(=O)ON1CCC(O)CC1=[OH+] | 907 |
| vinyl | C=CC1CCN(OC(C)=O)C(=O)C1 | C=CC1CCN(OC(C)=O)C(=[OH+])C1 | 907 |
| methylthio | CSC1CCN(OC(C)=O)C(=O)C1 | CSC1CCN(OC(C)=O)C(=[OH+])C1 | 907 |
| H | CC(=O)ON1CCCCC1=O | CC(=O)ON1CCCCC1=[OH+] | 908 |
| carboxy | CC(=O)ON1CCC(C(=O)O)CC1=O | CC(=O)ON1CCC(C(=O)O)CC1=[OH+] | 909 |
| methyl | CC(=O)ON1CCC(C)CC1=O | CC(=O)ON1CCC(C)CC1=[OH+] | 911 |
| ethyl | CCC1CCN(OC(C)=O)C(=O)C1 | CCC1CCN(OC(C)=O)C(=[OH+])C1 | 911 |
| amino | CC(=O)ON1CCC(N)CC1=O | CC(=O)ON1CCC(N)CC1=[OH+] | 912 |
| methoxy | COC1CCN(OC(C)=O)C(=O)C1 | COC1CCN(OC(C)=O)C(=[OH+])C1 | 912 |
| cyclopropyl | CC(=O)ON1CCC(C2CC2)CC1=O | CC(=O)ON1CCC(C2CC2)CC1=[OH+] | 912 |
| phenyl | CC(=O)ON1CCC(c2ccccc2)CC1=O | CC(=O)ON1CCC(c2ccccc2)CC1=[OH+] | 913 |
| benzyl | CC(=O)ON1CCC(Cc2ccccc2)CC1=O | CC(=O)ON1CCC(Cc2ccccc2)CC1=[OH+] | 914 |
| isopropyl | CC(=O)ON1CCC(C(C)C)CC1=O | CC(=O)ON1CCC(C(C)C)CC1=[OH+] | 915 |
| tert-butyl | CC(=O)ON1CCC(C(C)(C)C)CC1=O | CC(=O)ON1CCC(C(C)(C)C)CC1=[OH+] | 918 |
| hydroxymethyl | CC(=O)ON1CCC(CO)CC1=O | CC(=O)ON1CCC(CO)CC1=[OH+] | 919 |
| dimethylamino | CC(=O)ON1CCC(N(C)C)CC1=O | CC(=O)ON1CCC(N(C)C)CC1=[OH+] | 922 |
| carbamoyl | CC(=O)ON1CCC(C(N)=O)CC1=O | CC(=O)ON1CCC(C(N)=O)CC1=[OH+] | 924 |
| aminomethyl | CC(=O)ON1CCC(CN)CC1=O | CC(=O)ON1CCC(CN)CC1=[OH+] | 928 |